Conformers (computed, isolated molecules, atoms numbered as in the SMILES, hydrogens last, machine-learned potential, ±0.1 kcal/mol)

CC(=O)C[Si@@](C)(CC#N)[C@@H]1CCC[C@@H]2CCN[C@@H]21:

conformer  shape                                                                                                                                                                        ΔE (kcal/mol)
1          C1-C2-C4-Si5 91°; C2-C4-Si5-C6 177°; C4-Si5-C7-C8 -52°; C4-Si5-C10-C11 37°; Si5 on C10 equatorial; C15 on C14 equatorial; N17 on C18 axial; hydrogen bond N17-H···O3 2.22 Å  0.00
2          C1-C2-C4-Si5 -91°; C2-C4-Si5-C6 77°; C4-Si5-C7-C8 180°; C4-Si5-C10-C11 62°; Si5 on C10 equatorial; C15 on C14 equatorial; N17 on C18 axial; hydrogen bond N17-H···O3 2.29 Å  1.25
3          C1-C2-C4-Si5 120°; C2-C4-Si5-C6 -164°; C4-Si5-C7-C8 -55°; C4-Si5-C10-C11 167°; Si5 on C10 equatorial; C15 on C14 equatorial; N17 on C18 axial                                1.32
4          C1-C2-C4-Si5 114°; C2-C4-Si5-C6 70°; C4-Si5-C7-C8 52°; C4-Si5-C10-C11 62°; Si5 on C10 equatorial; C15 on C14 equatorial; N17 on C18 axial                                    1.42
5          C1-C2-C4-Si5 106°; C2-C4-Si5-C6 -47°; C4-Si5-C7-C8 179°; C4-Si5-C10-C11 49°; Si5 on C10 equatorial; C15 on C14 equatorial; N17 on C18 axial                                  1.75

CC(=O)C[Si@@](C)(CC#N)[C@@H]1CCC[C@H]2CCN[C@H]21:

conformer  shape                                                                                                                                           ΔE (kcal/mol)
1          C1-C2-C4-Si5 109°; C2-C4-Si5-C6 -171°; C4-Si5-C7-C8 -56°; C4-Si5-C10-C11 -147°; Si5 on C10 equatorial; C15 on C14 axial; N17 on C18 equatorial  0.00
2          C1-C2-C4-Si5 -149°; C2-C4-Si5-C6 166°; C4-Si5-C7-C8 -54°; C4-Si5-C10-C11 -174°; Si5 on C10 equatorial; C15 on C14 axial; N17 on C18 equatorial  0.19
3          C1-C2-C4-Si5 -101°; C2-C4-Si5-C6 49°; C4-Si5-C7-C8 -55°; C4-Si5-C10-C11 -22°; Si5 on C10 equatorial; C15 on C14 axial; N17 on C18 equatorial    1.59
4          C1-C2-C4-Si5 151°; C2-C4-Si5-C6 75°; C4-Si5-C7-C8 174°; C4-Si5-C10-C11 97°; Si5 on C10 equatorial; C15 on C14 axial; N17 on C18 equatorial      1.73
5          C1-C2-C4-Si5 -157°; C2-C4-Si5-C6 171°; C4-Si5-C7-C8 -55°; C4-Si5-C10-C11 171°                                                                   2.55